Enthalpies of isomers (computed, isolated molecules, 298.15 K):

C7H17NO2 (±1.9 kJ/mol):

isomer: enthalpy above the lowest of these (kJ/mol)
COC(CN)(OC)C(C)C: 84
CC(C)C[C@H](O)[C@H](O)CN: 0

C4H4N2OS (±1.5 kJ/mol):

N#C/C=N/C(=O)CS: 89
CC(=O)c1cnsn1: 0

C10H10N2O (±1 kJ/mol):

C=C(/C=C/C(N)=O)c1ccncc1: 0
C=C(/C=C\C(N)=O)c1ccncc1: 18

C14H16BrN (±3 kJ/mol):

N#Cc1ccc([C@H](Br)CCC2CCC2)cc1: 16
N#Cc1ccc(CC[C@H](Br)C2CCC2)cc1: 0

C10H9F3O3S (±3 kJ/mol):

CS(=O)(=O)/C=C/c1cccc(OC(F)(F)F)c1: 72
COC(=O)c1cccc(SC)c1OC(F)(F)F: 0

C7H11Br (±1.5 kJ/mol):

C[C@H]1C=CCC[C@@H]1Br: 0
CC(C)(C)CC#CBr: 159
C=C[C@H]1CC[C@H](Br)C1: 33
CC(C)(C)C=C=CBr: 134
C=C(/C=C/Br)C(C)C: 84
BrC/C=C/C1CCC1: 115

C7H11N6O2P (±1.1 kJ/mol):

CC[P@](C)c1nnn([C@@H](C#N)O/C=N\O)n1: 6
CC[P@](C)c1nnn([C@H](C#N)O/C=N/O)n1: 0
CC[P@](C)c1nnn([C@H](C#N)O/C=N\O)n1: 7
CC[P@](C)c1nnn([C@@H](C#N)O/C=N/O)n1: 0

C10H20O2Si (±2 kJ/mol):

CC(C)C(=O)CCC(=O)[Si](C)(C)C: 0
C=C[C@H](OC/C=C/CO)[Si](C)(C)C: 176